Proton affinities (computed, isolated molecules, 298.15 K, machine-learned potential, ±0.5 kcal/mol)

**CS(=O)(=O)c1cc(C(N)=O)no1**

ion formed	atom	proton affinity (kcal/mol)
CS(=O)(=O)c1cc(C(N)=[OH+])no1	O	198.9
CS(=O)(=O)c1cc(C(N)=O)[nH+]o1	N	193.5
CS(=O)(=[OH+])c1cc(C(N)=O)no1	O	185.0

**CS(=O)(=O)c1cc(C(N)=O)on1**

ion formed	atom	proton affinity (kcal/mol)
CS(=O)(=O)c1cc(C(N)=[OH+])on1	O	196.1
CS(=O)(=O)c1cc(C(N)=O)o[nH+]1	N	193.5
CS(=O)(=[OH+])c1cc(C(N)=O)on1	O	187.2

**CS(=O)(=O)c1cc(C2CC2)no1**

ion formed	atom	proton affinity (kcal/mol)
CS(=O)(=O)c1cc(C2CC2)[nH+]o1	N	204.6
CS(=O)(=[OH+])c1cc(C2CC2)no1	O	189.5

**CS(=O)(=O)c1cc(C=O)on1**

ion formed	atom	proton affinity (kcal/mol)
CS(=O)(=O)c1cc(C=O)o[nH+]1	N	190.4
CS(=O)(=[OH+])c1cc(C=O)on1	O	184.5
CS(=O)(=O)c1cc(C=[OH+])on1	O	180.6

**CS(=O)(=O)c1cc(CF)no1**

ion formed	atom	proton affinity (kcal/mol)
CS(=O)(=O)c1cc(CF)[nH+]o1	N	196.2
CS(=O)(=[OH+])c1cc(CF)no1	O	185.2

**CS(=O)(=O)c1cc(CF)on1**

ion formed	atom	proton affinity (kcal/mol)
CS(=O)(=O)c1cc(CF)o[nH+]1	N	196.0
CS(=O)(=[OH+])c1cc(CF)on1	O	188.5

**CS(=O)(=O)c1cc(CN)no1**

ion formed	atom	proton affinity (kcal/mol)
CS(=O)(=O)c1cc(C[NH3+])no1	N	211.9
CS(=O)(=O)c1cc(CN)[nH+]o1	N	206.7
CS(=O)(=[OH+])c1cc(CN)no1	O	190.2

**CS(=O)(=O)c1cc(Cc2ccccc2)no1**

ion formed	atom	proton affinity (kcal/mol)
CS(=O)(=O)c1cc(Cc2ccccc2)[nH+]o1	N	206.0
CS(=O)(=[OH+])c1cc(Cc2ccccc2)no1	O	190.2

**CS(=O)(=O)c1cc(N)no1**

ion formed	atom	proton affinity (kcal/mol)
CS(=O)(=O)c1cc(N)[nH+]o1	N	205.4
CS(=O)(=O)c1cc([NH3+])no1	N	191.0
CS(=O)(=[OH+])c1cc(N)no1	O	189.4

**CS(=O)(=O)c1cc(S)no1**

ion formed	atom	proton affinity (kcal/mol)
CS(=O)(=O)c1cc(S)[nH+]o1	N	198.2
CS(=O)(=[OH+])c1cc(S)no1	O	187.3
CS(=O)(=O)c1cc([SH2+])no1	S	170.5

**CS(=O)(=O)c1cc([N+](=O)[O-])on1**

ion formed	atom	proton affinity (kcal/mol)
CS(=O)(=O)c1cc([N+](=O)[O-])o[nH+]1	N	182.4
CS(=O)(=[OH+])c1cc([N+](=O)[O-])on1	O	178.9

**CS(=O)(=O)c1cc([SiH3])no1**

ion formed	atom	proton affinity (kcal/mol)
CS(=O)(=O)c1cc([SiH3])[nH+]o1	N	199.6
CS(=O)(=[OH+])c1cc([SiH3])no1	O	187.4